# Calculated proton affinities (gas phase, 298.15 K, ±0.5 kcal/mol)

## O=[N+]([O-])c1ncc(-c2ccccc2)cn1

ion formed	atom	proton affinity (kcal/mol)
O=[N+]([O-])c1ncc(-c2ccccc2)c[nH+]1	N	207.1

## O=[N+]([O-])c1ncc(Br)cn1

ion formed	atom	proton affinity (kcal/mol)
O=[N+]([O-])c1ncc(Br)c[nH+]1	N	197.3

## O=[N+]([O-])c1ncc(CO)cn1

ion formed	atom	proton affinity (kcal/mol)
O=[N+]([O-])c1ncc(CO)c[nH+]1	N	206.4
O=[N+]([O-])c1ncc(C[OH2+])cn1	O	170.1

## O=[N+]([O-])c1ncc(Cc2ccccc2)cn1

ion formed	atom	proton affinity (kcal/mol)
O=[N+]([O-])c1ncc(Cc2ccccc2)c[nH+]1	N	208.3

## O=[N+]([O-])c1ncc(Cl)cn1

ion formed	atom	proton affinity (kcal/mol)
O=[N+]([O-])c1ncc(Cl)c[nH+]1	N	196.4

## O=[N+]([O-])c1ncc(O)cn1

ion formed	atom	proton affinity (kcal/mol)
O=[N+]([O-])c1ncc(O)c[nH+]1	N	201.8
O=[N+]([O-])c1ncc([OH2+])cn1	O	151.0

## OCc1cnc(-c2ccccc2)nc1

ion formed	atom	proton affinity (kcal/mol)
OCc1cnc(-c2ccccc2)[nH+]c1	N	224.6
[OH2+]Cc1cnc(-c2ccccc2)nc1	O	185.7

## OCc1cnc(C(F)(F)F)nc1

ion formed	atom	proton affinity (kcal/mol)
OCc1cnc(C(F)(F)F)[nH+]c1	N	209.8
[OH2+]Cc1cnc(C(F)(F)F)nc1	O	174.2